## Conformers of CC(=O)[C@H]1C=C1c1ccc(C)cc1, computed (gas phase, atoms numbered as in the SMILES, hydrogens last, ±0.4 kJ/mol)

conformer	shape	ΔE (kJ/mol)
1	C1-C2-C4-C5 -27°; C5-C6-C7-C8 0°	0.0
2	C1-C2-C4-C5 -27°; C5-C6-C7-C8 179°	0.0
3	C1-C2-C4-C5 157°; C5-C6-C7-C8 176°	5.0